Geometry (computed, isolated molecules, Å, at the energy minimum):

22
C8H14
C 1.95 -0.49 -0.82
H 0.98 -0.64 -3.40
H 1.02 -2.48 -0.96
H -0.77 -0.02 -0.47
C -0.13 0.69 0.06
H 0.06 1.51 -0.63
H 0.28 -2.35 -3.26
H -2.85 1.03 0.33
C -1.72 0.24 2.07
C 1.19 0.02 0.41
C 1.22 -1.58 -1.53
H -1.75 0.35 3.14
H -0.33 1.94 1.86
C -2.35 1.33 1.24
C -0.86 1.19 1.28
H 2.12 0.34 -1.51
H -1.79 -0.77 1.70
H 1.01 -0.82 1.09
H -2.81 2.16 1.76
C 0.80 -1.52 -2.80
H 2.93 -0.86 -0.51
H 1.82 0.72 0.95
SMILES: C=CCCCC1CC1